Computed conformers of O=C(OC1CCCCC1)c1ccccc1 (isolated molecules, atoms numbered as in the SMILES, hydrogens last, ±0.4 kJ/mol)

{"conformer": "1", "shape": "O1-C2-O3-C4 1°; C2-O3-C4-C5 81°; O1-C2-C10-C11 -179°; O3 on C4 equatorial", "delta_e_kj_per_mol": 0.0}
{"conformer": "2", "shape": "O1-C2-O3-C4 -1°; C2-O3-C4-C5 -82°; O1-C2-C10-C11 -1°; O3 on C4 axial", "delta_e_kj_per_mol": 1.2}
{"conformer": "3", "shape": "O1-C2-O3-C4 0°; C2-O3-C4-C5 -64°; O1-C2-C10-C11 180°; O3 on C4 equatorial", "delta_e_kj_per_mol": 11.4}
{"conformer": "4", "shape": "O1-C2-O3-C4 -1°; C2-O3-C4-C5 -80°; O1-C2-C10-C11 -3°", "delta_e_kj_per_mol": 24.7}
{"conformer": "5", "shape": "O1-C2-O3-C4 -2°; C2-O3-C4-C5 -78°; O1-C2-C10-C11 178°", "delta_e_kj_per_mol": 25.0}